## Bonds broken and formed (computed, isolated molecules, 298.15 K, bond dissociation enthalpies in kcal/mol, machine-learned potential, ±0.6 kcal/mol)

CP(C)(=O)c1ncccc1CN + water, O → NCO + 2-dimethylphosphorylpyridine, CP(C)(=O)c1ccccn1; broken C-C in CP(C)(=O)c1ncccc1CN 98.3, O-H in water, O 118.6; formed C-O in NCO 92.4, C-H in 2-dimethylphosphorylpyridine, CP(C)(=O)c1ccccn1 115.4; ΔH 216.9 - 207.8 = 9.1 kcal/mol

2-methylsulfonyloxypyridine, CS(=O)(=O)Oc1ccccn1 + hydrogen peroxide, OO → CS(=O)(=O)O + 2-hydroperoxypyridine, OOc1ccccn1; broken S-O in 2-methylsulfonyloxypyridine, CS(=O)(=O)Oc1ccccn1 64.7, O-O in hydrogen peroxide, OO 50.1; formed S-O in CS(=O)(=O)O 90.4, O-O in 2-hydroperoxypyridine, OOc1ccccn1 31.8; ΔH 114.8 - 122.2 = -7.4 kcal/mol